Reaction energies (computed, gas phase, 298.15 K, ±0.9 kcal/mol)

reaction	type	reaction enthalpy (kcal/mol)	Gibbs energy of reaction (kcal/mol)
CC(=O)NCOC(=O)c1cccc(C#N)c1 + chlorine, ClCl ⇌ CC(=O)NC(Cl)OC(=O)c1cccc(C#N)c1 + hydrogen chloride, Cl	chlorination of a saturated carbon	-25.9	-25.7
CC(=O)NCOC(=O)c1cccc(C#N)c1 + chlorine, ClCl ⇌ CC(=O)NCOC(=O)c1cc(C#N)ccc1Cl + hydrogen chloride, Cl	chlorination of the aromatic ring	-23.3	-22.7
CC(=O)NCOC(=O)c1cccc(C#N)c1 + water, O ⇌ CC(=O)NCO + N#Cc1cccc(C(=O)O)c1	hydrolysis of the C(=O)-O bond	3.0	0.9
CC(=O)NCOC(=O)c1cccc(C#N)c1 + nitric acid, O[N+](=O)[O-] ⇌ CC(=O)NCOC(=O)c1ccc([N+](=O)[O-])c(C#N)c1 + water, O	nitration of the aromatic ring with nitric acid	-22.1	-20.5
CC(=O)NCOC(=O)c1cccc(C(=O)O)c1 + chlorine, ClCl ⇌ O=C(CCl)NCOC(=O)c1cccc(C(=O)O)c1 + hydrogen chloride, Cl	chlorination of a saturated carbon	-26.4	-24.9
CC(=O)NCOC(=O)c1cccc(C(=O)O)c1 + water, O ⇌ acetic acid, CC(=O)O + NCOC(=O)c1cccc(C(=O)O)c1	hydrolysis of the C(=O)-N bond	3.8	1.7
CC(=O)NCOC(=O)c1cccc(C(=O)O)c1 + water, O ⇌ CC(=O)NCO + O=C(O)c1cccc(C(=O)O)c1	hydrolysis of the C(=O)-O bond	2.7	1.0
CC(=O)NCOC(=O)c1cccc(C(=O)O)c1 + methane, C ⇌ CC(=O)NCOC=O + Cc1cccc(C(=O)O)c1	exchange of groups with methane	9.7	5.9
CC(=O)NCOC(=O)c1cccc(C(N)=O)c1 + nitric acid, O[N+](=O)[O-] ⇌ CC(=O)NCOC(=O)c1cc(C(N)=O)ccc1[N+](=O)[O-] + water, O	nitration of the aromatic ring with nitric acid	-22.2	-20.6
CC(=O)NCOC(=O)c1cccc(C(N)=O)c1 + chlorine, ClCl ⇌ CC(=O)NCOC(=O)c1ccc(Cl)c(C(N)=O)c1 + hydrogen chloride, Cl	chlorination of the aromatic ring	-25.9	-25.1
CC(=O)NCOC(=O)c1cccc(C(N)=O)c1 + water, O ⇌ acetic acid, CC(=O)O + NCOC(=O)c1cccc(C(N)=O)c1	hydrolysis of the C(=O)-N bond	3.0	1.4
CC(=O)NCOC(=O)c1cccc(C(N)=O)c1 + chlorine, ClCl ⇌ CC(=O)NC(Cl)OC(=O)c1cccc(C(N)=O)c1 + hydrogen chloride, Cl	chlorination of a saturated carbon	-26.0	-25.6
CC(=O)NCOC(=O)c1cccc(C)c1 + chlorine, ClCl ⇌ Cc1cccc(C(=O)OCNC(=O)CCl)c1 + hydrogen chloride, Cl	chlorination of a saturated carbon	-26.1	-24.7
CC(=O)NCOC(=O)c1cccc(C)c1 + nitric acid, O[N+](=O)[O-] ⇌ CC(=O)NCOC(=O)c1cccc(C)c1[N+](=O)[O-] + water, O	nitration of the aromatic ring with nitric acid	-23.4	-21.4
CC(=O)NCOC(=O)c1cccc(C)c1 + water, O ⇌ CC(=O)NCO + Cc1cccc(C(=O)O)c1	hydrolysis of the C(=O)-O bond	3.0	1.0
CC(=O)NCOC(=O)c1cccc(C)c1 + chlorine, ClCl ⇌ CC(=O)NCOC(=O)c1cc(C)cc(Cl)c1 + hydrogen chloride, Cl	chlorination of the aromatic ring	-29.0	-28.4